Computed tautomeric equilibria (isolated molecules, 298.15 K, ±0.4 to 0.9 kcal/mol)

| tautomer A | tautomer B | ΔH (A to B) (kcal/mol) | ΔG (A to B) (kcal/mol) | B at equilibrium (%) |
| --- | --- | --- | --- | --- |
| Nc1nccc(=S)[nH]1 | Nc1nccc(S)n1 | -3.0 | -3.3 | >99 |
| N=C1N=CCC(S)=N1 | Nc1nccc(S)n1 | -31.0 | -30.6 | >99 |
| N=c1nc(S)cc[nH]1 | Nc1nccc(S)n1 | -15.9 | -15.8 | >99 |
| N=C1N=CCC(=S)N1 | Nc1nccc(S)n1 | -18.5 | -18.2 | >99 |
| C=CC(C=C(O)O)SC#N | C=CC(CC(=O)O)SC#N | -23.9 | -23.6 | >99 |
| OC1=C(Cc2ccccc2)CCC1C1CC1 | O=C1C(Cc2ccccc2)CCC1C1CC1 | -9.8 | -9.1 | >99 |
| OC1=C(C2CC2)CCC1Cc1ccccc1 | O=C1C(Cc2ccccc2)CCC1C1CC1 | -8.1 | -8.1 | >99 |
| CC(C)=C1NC=CC=C1Cc1ncc(S(C)(=O)=O)nn1 | CC(C)c1ncccc1Cc1ncc(S(C)(=O)=O)nn1 | -26.6 | -26.0 | >99 |
| NCCC=NC=CO | NCCC=NCC=O | -0.6 | -1.3 | 90 |
| N=C(O)C(CBr)C(O)=NCc1ccccc1 | NC(=O)C(CBr)C(=O)NCc1ccccc1 | -29.6 | -30.0 | >99 |
| NC(=O)C(CBr)=C(O)NCc1ccccc1 | NC(=O)C(CBr)C(=O)NCc1ccccc1 | -6.5 | -6.8 | >99 |
| N=C(O)C(CBr)=C(O)NCc1ccccc1 | NC(=O)C(CBr)C(=O)NCc1ccccc1 | -21.0 | -21.8 | >99 |
| NC(=O)C(CBr)C(O)=NCc1ccccc1 | NC(=O)C(CBr)C(=O)NCc1ccccc1 | -14.0 | -13.9 | >99 |
| N=C(O)C1CCC(CC(=O)O)C1 | NC(=O)C1CCC(CC(=O)O)C1 | -12.9 | -11.6 | >99 |
| NC(O)=C1CCC(C=C(O)O)C1 | NC(=O)C1CCC(CC(=O)O)C1 | -49.0 | -46.8 | >99 |
| NC(=O)C1CCC(C=C(O)O)C1 | NC(=O)C1CCC(CC(=O)O)C1 | -27.1 | -24.3 | >99 |
| NC(O)=C1CCC(CC(=O)O)C1 | NC(=O)C1CCC(CC(=O)O)C1 | -23.3 | -21.6 | >99 |
| CC(C)=CC(=O)C(O)CCc1ccccc1 | CC(C)CC(=O)C(=O)CCc1ccccc1 | -5.1 | -5.3 | >99 |
| CC(C)CC(=O)C(O)C=Cc1ccccc1 | CC(C)CC(=O)C(=O)CCc1ccccc1 | -8.2 | -8.1 | >99 |
| C=C(C)CC(O)C(=O)CCc1ccccc1 | CC(C)CC(=O)C(=O)CCc1ccccc1 | -10.1 | -10.0 | >99 |
| C=C(C)CC(O)C(O)=CCc1ccccc1 | CC(C)CC(=O)C(=O)CCc1ccccc1 | -20.1 | -20.1 | >99 |
| OC=CC(Br)CCC(F)(F)F | O=CCC(Br)CCC(F)(F)F | -7.8 | -7.7 | >99 |
| O=C1C=Cc2cc(Cl)oc2C1 | Oc1ccc2cc(Cl)oc2c1 | -14.4 | -13.7 | >99 |
| CC=C1C=NC(C=O)=N1 | C=Cc1c[nH]c(C=O)n1 | -16.5 | -15.9 | >99 |
| C=CC1=NC(C=O)N=C1 | C=Cc1c[nH]c(C=O)n1 | -23.2 | -22.6 | >99 |
| C=Cc1cnc(C=O)[nH]1 | C=Cc1c[nH]c(C=O)n1 | 0.0 | 0.1 | 44 |
| C=CC1=NC(=CO)N=C1 | C=Cc1c[nH]c(C=O)n1 | -14.8 | -14.9 | >99 |
| CC(=O)OCC=CC(O)=CC(=N)O | CC(=O)OCC=CC(=O)CC(N)=O | -13.9 | -14.8 | >99 |
| CC(=O)OCC=CC(=O)CC(=N)O | CC(=O)OCC=CC(=O)CC(N)=O | -13.6 | -13.9 | >99 |
| CC(=O)OCC=CC(=O)C=C(N)O | CC(=O)OCC=CC(=O)CC(N)=O | -2.2 | -2.9 | >99 |
| C=C(O)OCC=CC(=O)C=C(N)O | CC(=O)OCC=CC(=O)CC(N)=O | -28.6 | -30.1 | >99 |